# Conformers, computed (isolated molecules, atoms numbered as in the SMILES, hydrogens last, from a machine-learned potential, ±0.004 eV)

## FCc1cc(F)n[nH]1

| conformer | shape | ΔE (eV) |
| --- | --- | --- |
| 1 | F1-C2-C3-C4 179° | 0.000 |
| 2 | F1-C2-C3-C4 0° | 0.085 |

## CC[C@@H]1CCN(CO)C1

| conformer | shape | ΔE (eV) |
| --- | --- | --- |
| 1 | C1-C2-C3-C4 179°; C5-N6-C7-O8 69°; N6-C7-O8-H22 51° | 0.000 |
| 2 | C1-C2-C3-C4 -68°; C5-N6-C7-O8 70°; N6-C7-O8-H22 51° | 0.004 |
| 3 | C1-C2-C3-C4 179°; C5-N6-C7-O8 -59°; N6-C7-O8-H22 -75° | 0.008 |
| 4 | C1-C2-C3-C4 -171°; C5-N6-C7-O8 -69°; N6-C7-O8-H22 -52° | 0.008 |
| 5 | C1-C2-C3-C4 -64°; C5-N6-C7-O8 -60°; N6-C7-O8-H22 -76° | 0.015 |

## C#CCOC(=S)CC(=O)O

| conformer | shape | ΔE (eV) |
| --- | --- | --- |
| 1 | C2-C3-O4-C5 -179°; C3-O4-C5-S6 3°; O4-C5-C7-C8 77°; C5-C7-C8-O9 4°; C7-C8-O10-H16 -179° | 0.000 |
| 2 | C2-C3-O4-C5 81°; C3-O4-C5-S6 -2°; O4-C5-C7-C8 -73°; C5-C7-C8-O9 -3°; C7-C8-O10-H16 179° | 0.017 |
| 3 | C2-C3-O4-C5 -179°; C3-O4-C5-S6 -2°; O4-C5-C7-C8 -59°; C5-C7-C8-O9 145°; C7-C8-O10-H16 -179° | 0.027 |
| 4 | C2-C3-O4-C5 -178°; C3-O4-C5-S6 2°; O4-C5-C7-C8 93°; C5-C7-C8-O9 154°; C7-C8-O10-H16 -179° | 0.037 |
| 5 | C2-C3-O4-C5 78°; C3-O4-C5-S6 4°; O4-C5-C7-C8 78°; C5-C7-C8-O9 2°; C7-C8-O10-H16 -179° | 0.040 |

## NCc1ccccc1C(=O)O[C@@H]1CCCCS1

| conformer | shape | ΔE (eV) |
| --- | --- | --- |
| 1 | H18-N1-C2-C3 66°; N1-C2-C3-C4 98°; C7-C8-C9-O10 -155°; C8-C9-O11-C12 -176°; C9-O11-C12-C13 -86°; O11 on C12 axial; hydrogen bond N1-H···O10 2.24 Å | 0.000 |
| 2 | H18-N1-C2-C3 -171°; N1-C2-C3-C4 93°; C7-C8-C9-O10 -152°; C8-C9-O11-C12 -177°; C9-O11-C12-C13 -87°; O11 on C12 axial; hydrogen bond N1-H···O10 2.29 Å | 0.035 |
| 3 | H18-N1-C2-C3 -159°; N1-C2-C3-C4 114°; C7-C8-C9-O10 160°; C8-C9-O11-C12 -175°; C9-O11-C12-C13 -159°; O11 on C12 axial; hydrogen bond N1-H···O10 2.23 Å | 0.051 |
| 4 | H18-N1-C2-C3 -74°; N1-C2-C3-C4 -7°; C7-C8-C9-O10 -164°; C8-C9-O11-C12 -177°; C9-O11-C12-C13 -89°; O11 on C12 axial | 0.063 |
| 5 | H18-N1-C2-C3 -52°; N1-C2-C3-C4 98°; C7-C8-C9-O10 -156°; C8-C9-O11-C12 -176°; C9-O11-C12-C13 -87°; O11 on C12 equatorial; hydrogen bond N1-H···O10 2.25 Å | 0.087 |